## Acidities, computed (isolated molecules, 298.15 K, ±2 kJ/mol)

### COc1cc(C(=O)O)ccn1

ion formed: atom, deprotonation enthalpy (kJ/mol)
COc1cc(C(=O)[O-])ccn1: O, 1400.5

### COc1cc(C(C)=O)ccn1

[CH2-]C(=O)c1ccnc(OC)c1: C, 1493.5